**Calculated vibrations (gas phase, harmonic)**

**C[C@@H](O)CC[C@@]1(C(F)(F)F)C[C@@H]1C(N)=O, C9H14F3NO2**

Frequencies (harmonic, cm-1): 44, 52, 64, 72, 83, 124, 133, 171, 181, 230, 242, 254, 273, 283, 296, 333, 402, 405, 450, 472, 496, 514, 524, 551, 579, 594, 642, 746, 753, 789, 812, 875, 900, 944, 966, 972, 998, 1024, 1068, 1089, 1099, 1103, 1122, 1131, 1155, 1160, 1183, 1208, 1222, 1272, 1285, 1313, 1353, 1362, 1387, 1399, 1415, 1424, 1447, 1448, 1486, 1495, 1502, 1504, 1507, 1622, 1768, 3017, 3032, 3045, 3056, 3096, 3107, 3110, 3125, 3140, 3167, 3238, 3614, 3757, 3841
Zero-point energy: 611 kJ/mol
Entropy at 298.15 K (vibrations below 60 cm^-1 counted as 60): 531.8 J/(mol K)
Rotational constants (GHz): 1.048, 0.383, 0.336

**C[C@@H](O)CC[C@]1(C(F)(F)F)C[C@@H]1C(N)=O, C9H14F3NO2**

Frequencies (harmonic, cm-1): 28, 30, 53, 62, 104, 114, 116, 124, 172, 219, 235, 244, 267, 278, 302, 331, 387, 399, 428, 464, 473, 517, 544, 585, 597, 615, 650, 732, 774, 786, 827, 868, 884, 950, 961, 976, 997, 1026, 1067, 1080, 1089, 1094, 1122, 1134, 1144, 1184, 1188, 1201, 1212, 1279, 1298, 1304, 1339, 1352, 1382, 1402, 1410, 1421, 1427, 1467, 1483, 1495, 1501, 1504, 1507, 1629, 1760, 3028, 3031, 3058, 3074, 3077, 3107, 3125, 3132, 3158, 3179, 3260, 3612, 3754, 3817
Zero-point energy: 610 kJ/mol
Entropy at 298.15 K (vibrations below 60 cm^-1 counted as 60): 538.9 J/(mol K)
Rotational constants (GHz): 0.644, 0.472, 0.332

**C#CCCC(=O)/C=C(/O)CC, C9H12O2**

Frequencies (harmonic, cm-1): 31, 56, 63, 82, 97, 174, 183, 223, 235, 284, 317, 334, 392, 481, 512, 514, 568, 642, 648, 663, 734, 780, 796, 827, 828, 957, 966, 1009, 1030, 1069, 1090, 1102, 1126, 1182, 1228, 1258, 1295, 1315, 1340, 1358, 1400, 1408, 1460, 1464, 1482, 1486, 1508, 1515, 1659, 1737, 2176, 3039, 3048, 3069, 3071, 3077, 3112, 3123, 3135, 3146, 3150, 3466, 3803
Zero-point energy: 498 kJ/mol
Entropy at 298.15 K (vibrations below 60 cm^-1 counted as 60): 467.2 J/(mol K)
Rotational constants (GHz): 2.939, 0.423, 0.381

**C[C@@H]1C[C@H]([C@H](O)c2cc3ccccc3[nH]2)CCO1, C15H19NO2**

Frequencies (harmonic, cm-1): 27, 37, 47, 111, 131, 151, 166, 214, 226, 246, 277, 299, 308, 329, 347, 388, 420, 440, 440, 468, 485, 496, 532, 574, 583, 615, 619, 700, 741, 747, 763, 803, 823, 842, 857, 859, 891, 906, 920, 946, 963, 982, 995, 999, 1029, 1032, 1048, 1064, 1123, 1134, 1136, 1138, 1152, 1162, 1172, 1190, 1214, 1227, 1240, 1253, 1287, 1299, 1304, 1316, 1323, 1343, 1364, 1375, 1378, 1381, 1385, 1402, 1415, 1420, 1424, 1460, 1475, 1489, 1493, 1493, 1505, 1510, 1529, 1599, 1632, 1667, 2953, 2975, 2999, 3014, 3020, 3033, 3045, 3082, 3105, 3106, 3125, 3133, 3179, 3185, 3196, 3207, 3246, 3670, 3828
Zero-point energy: 834 kJ/mol
Entropy at 298.15 K (vibrations below 60 cm^-1 counted as 60): 524.4 J/(mol K)
Rotational constants (GHz): 0.833, 0.216, 0.192

**FC(F)c1cnn(C#CS)n1, C5H3F2N3S**

Frequencies (harmonic, cm-1): 21, 52, 71, 139, 172, 190, 216, 288, 333, 419, 453, 461, 523, 606, 662, 734, 799, 885, 885, 972, 997, 1036, 1102, 1133, 1202, 1250, 1353, 1380, 1404, 1453, 1464, 1587, 2285, 2680, 3130, 3283
Zero-point energy: 213 kJ/mol
Entropy at 298.15 K (vibrations below 60 cm^-1 counted as 60): 430.8 J/(mol K)
Rotational constants (GHz): 3.650, 0.322, 0.313

**C=C(C)/C=C/C=C/Oc1ccccc1, C13H14O**

Frequencies (harmonic, cm-1): 26, 37, 48, 90, 114, 186, 211, 217, 225, 253, 312, 340, 406, 420, 453, 500, 515, 521, 577, 622, 635, 704, 708, 769, 828, 838, 853, 858, 881, 902, 911, 937, 981, 998, 1000, 1000, 1018, 1038, 1044, 1067, 1098, 1148, 1172, 1176, 1189, 1250, 1273, 1314, 1324, 1331, 1343, 1354, 1364, 1415, 1449, 1490, 1492, 1506, 1530, 1638, 1641, 1651, 1679, 1705, 3035, 3097, 3132, 3143, 3146, 3157, 3162, 3179, 3186, 3193, 3204, 3210, 3215, 3237
Zero-point energy: 609 kJ/mol
Entropy at 298.15 K (vibrations below 60 cm^-1 counted as 60): 484.8 J/(mol K)
Rotational constants (GHz): 2.670, 0.198, 0.189